# Isomers, computed (gas phase, 298.15 K, ±1 kJ/mol)

## C8H14O3S2

isomer: enthalpy above the lowest of these (kJ/mol)
C=C[C@H](OC/C=C/[S@@](C)=O)[S@](C)=O: 5.1
C=C[C@H](OC/C=C/[S@](C)=O)[S@@](C)=O: 1.9
C=C[C@H](OC/C=C/[S@](C)=O)[S@](C)=O: 0.4
C=C[C@H](OC/C=C/[S@@](C)=O)[S@@](C)=O: 0.0

## C16H20O

C=CO[C@H](/C=C\C1CCC1)c1ccc(C)cc1: 1.3
C=CO[C@H](/C=C/C1CCC1)c1ccc(C)cc1: 0.0